Reaction enthalpies from bond strengths (computed, isolated molecules, 298.15 K, bond dissociation enthalpies in kJ/mol, ±2 kJ/mol)

CCCC=Cc1cccc(S)c1 + hydrogen chloride (Cl) -> Sc1cccc(C=CCCCl)c1 + methane (C): ΔH 13.0 kJ/mol
  broken: C-C in CCCC=Cc1cccc(S)c1 375.6, Cl-H in hydrogen chloride (Cl) 431.1
  formed: C-Cl in Sc1cccc(C=CCCCl)c1 355.7, C-H in methane (C) 438.0